**Geometry, computed (gas phase, Å, at the energy minimum)**

22
C7H12O2S
H 1.351 0.647 -2.462
C 0.312 1.075 0.242
H 1.662 2.633 -0.360
C -0.173 -1.306 0.992
O -0.839 2.267 -1.742
H 0.120 -3.285 0.338
H 0.224 3.205 0.456
H 1.470 -2.090 -0.079
S -0.649 0.933 -1.248
C 0.401 0.057 1.105
H -0.105 0.086 -3.328
H 1.509 2.408 1.390
H 0.583 -0.917 -2.014
C 0.420 0.093 -2.375
O -1.786 0.093 -1.010
H -1.422 -1.239 2.730
C -1.485 -1.532 1.681
C 0.509 -2.278 0.380
C 0.965 2.409 0.448
H -2.256 -0.925 1.209
H -1.772 -2.580 1.629
H 0.960 0.251 2.018
SMILES: C=C(C)/C=C(/C)S(C)(=O)=O